**Calculated bond dissociation enthalpy by substituent (isolated molecules, 298.15 K, machine-learned potential, ±0.5 kcal/mol)**

{"substituent": "4-cyanophenyl", "molecule": "N#Cc1ccc(CC(N)C(N)=O)cc1", "product": "[CH2]c1ccc(C#N)cc1 + N[CH]C(N)=O", "bond_dissociation_enthalpy_kcal_per_mol": 62.2}
{"substituent": "dimethylamino", "molecule": "CN(C)CC(N)C(N)=O", "product": "[CH2]N(C)C + N[CH]C(N)=O", "bond_dissociation_enthalpy_kcal_per_mol": 66.8}
{"substituent": "methyl", "molecule": "CCC(N)C(N)=O", "product": "[CH2]C + N[CH]C(N)=O", "bond_dissociation_enthalpy_kcal_per_mol": 72.4}
{"substituent": "H", "molecule": "CC(N)C(N)=O", "product": "[CH3] + N[CH]C(N)=O", "bond_dissociation_enthalpy_kcal_per_mol": 73.6}
{"substituent": "bromo", "molecule": "NC(=O)C(N)CBr", "product": "N[CH]C(N)=O + [CH2]Br", "bond_dissociation_enthalpy_kcal_per_mol": 74.1}
{"substituent": "aminomethyl", "molecule": "NCCC(N)C(N)=O", "product": "[CH2]CN + N[CH]C(N)=O", "bond_dissociation_enthalpy_kcal_per_mol": 75.0}
{"substituent": "cyanomethyl", "molecule": "N#CCCC(N)C(N)=O", "product": "[CH2]CC#N + N[CH]C(N)=O", "bond_dissociation_enthalpy_kcal_per_mol": 75.2}

{"substituent": "dimethylamino", "molecule": "CN(C)c1cncc(S(C)(=O)=O)c1", "product": "CN(C)c1[c]c(S(C)(=O)=O)cnc1 + [H]", "bond_dissociation_enthalpy_kcal_per_mol": 112.7}
{"substituent": "vinyl", "molecule": "C=Cc1cncc(S(C)(=O)=O)c1", "product": "C=Cc1[c]c(S(C)(=O)=O)cnc1 + [H]", "bond_dissociation_enthalpy_kcal_per_mol": 113.4}
{"substituent": "aminomethyl", "molecule": "CS(=O)(=O)c1cncc(CN)c1", "product": "CS(=O)(=O)c1[c]c(CN)cnc1 + [H]", "bond_dissociation_enthalpy_kcal_per_mol": 113.9}
{"substituent": "methoxy", "molecule": "COc1cncc(S(C)(=O)=O)c1", "product": "COc1[c]c(S(C)(=O)=O)cnc1 + [H]", "bond_dissociation_enthalpy_kcal_per_mol": 114.1}
{"substituent": "amino", "molecule": "CS(=O)(=O)c1cncc(N)c1", "product": "CS(=O)(=O)c1[c]c(N)cnc1 + [H]", "bond_dissociation_enthalpy_kcal_per_mol": 114.5}
{"substituent": "methoxycarbonyl", "molecule": "COC(=O)c1cncc(S(C)(=O)=O)c1", "product": "COC(=O)c1[c]c(S(C)(=O)=O)cnc1 + [H]", "bond_dissociation_enthalpy_kcal_per_mol": 114.8}
{"substituent": "methylsulfonyl", "molecule": "CS(=O)(=O)c1cncc(S(C)(=O)=O)c1", "product": "CS(=O)(=O)c1[c]c(S(C)(=O)=O)cnc1 + [H]", "bond_dissociation_enthalpy_kcal_per_mol": 114.9}
{"substituent": "nitro", "molecule": "CS(=O)(=O)c1cncc([N+](=O)[O-])c1", "product": "CS(=O)(=O)c1[c]c([N+](=O)[O-])cnc1 + [H]", "bond_dissociation_enthalpy_kcal_per_mol": 116.7}

{"substituent": "hydroxy", "molecule": "Oc1ccc(S)s1", "product": "Oc1c[c]c(S)s1 + [H]", "bond_dissociation_enthalpy_kcal_per_mol": 115.8}
{"substituent": "tert-butyl", "molecule": "CC(C)(C)c1ccc(S)s1", "product": "CC(C)(C)c1c[c]c(S)s1 + [H]", "bond_dissociation_enthalpy_kcal_per_mol": 115.9}
{"substituent": "methylthio", "molecule": "CSc1ccc(S)s1", "product": "CSc1c[c]c(S)s1 + [H]", "bond_dissociation_enthalpy_kcal_per_mol": 116.0}
{"substituent": "cyclopropyl", "molecule": "Sc1ccc(C2CC2)s1", "product": "Sc1[c]cc(C2CC2)s1 + [H]", "bond_dissociation_enthalpy_kcal_per_mol": 116.0}
{"substituent": "H", "molecule": "2-mercaptothiophene, Sc1cccs1", "product": "Sc1[c]ccs1 + [H]", "bond_dissociation_enthalpy_kcal_per_mol": 116.2}
{"substituent": "acetyl", "molecule": "CC(=O)c1ccc(S)s1", "product": "CC(=O)c1c[c]c(S)s1 + [H]", "bond_dissociation_enthalpy_kcal_per_mol": 116.3}
{"substituent": "methylsulfonyl", "molecule": "CS(=O)(=O)c1ccc(S)s1", "product": "CS(=O)(=O)c1c[c]c(S)s1 + [H]", "bond_dissociation_enthalpy_kcal_per_mol": 116.7}
{"substituent": "cyano", "molecule": "N#Cc1ccc(S)s1", "product": "N#Cc1c[c]c(S)s1 + [H]", "bond_dissociation_enthalpy_kcal_per_mol": 117.1}